Computed geometry and vibrations (gas phase, Å, at the energy minimum):

C#C[C@H]1COC[C@H]1[C@@H](C)[C@]12CCOC[C@H]1NC[C@@H]1CCOCO[C@H]12, C19H29NO4:

53
C#C[C@H]1COC[C@H]1[C@@H](C)[C@]12CCOC[C@H]1NC[C@@H]1CCOCO[C@H]12 C19H29NO4
H 3.2468 -0.4215 -1.0122
H -0.0124 1.4640 1.9376
H -1.8642 0.5956 0.5755
H -0.1153 1.3855 -0.1178
H -0.3599 4.5834 -1.6907
C -1.3169 1.7104 -2.5724
O 1.6079 -3.0011 0.2195
C -0.2662 3.5337 -1.4107
C -1.8305 -2.7416 3.6272
H 2.6788 -2.7469 -1.5120
C 0.5223 -0.6370 -0.4245
C 2.5414 1.4586 -0.6993
H -0.0653 -1.8333 -2.1328
C 1.0180 2.9728 -1.9974
C 1.3365 1.4979 -1.6457
H 1.4481 -1.0143 -2.3384
H 1.0162 3.1145 -3.0779
H -2.1479 -1.5152 -1.0633
H 1.2085 -3.7170 -1.6115
C -2.5642 -0.6451 2.1475
C 0.1758 0.7629 -0.9675
H -1.1401 -2.9321 -0.7263
H 2.0768 -2.0946 1.9426
O -1.5820 1.2190 3.2158
H -2.3828 -2.4785 0.4058
C 0.8483 -1.5645 -1.6139
O -0.9655 0.5901 -1.8044
H -1.5367 -3.5743 4.2165
H 0.0263 -0.0355 2.8888
O -1.4672 2.8813 -1.8341
H -3.5138 1.2648 2.4889
H 1.8217 3.6098 -1.6170
H 2.3112 2.0680 0.1824
C 2.2678 -1.9420 0.8829
H -0.5928 1.8487 -3.3794
H 1.5958 0.0572 1.3223
N 2.9166 0.1383 -0.2341
C 1.6335 -2.8135 -1.1799
C -2.8402 0.5831 3.0147
C -0.6450 -1.1949 0.4801
H -3.4380 -0.8996 1.5497
H 1.6038 0.9740 -2.5659
H -0.2343 3.4873 -0.3195
C -1.6394 -2.0753 -0.2792
H 3.3488 -2.0119 0.7149
H -2.2927 1.4845 -2.9920
H 3.4009 1.9214 -1.1863
H -0.1800 -1.8414 1.2251
H -3.2674 0.3286 3.9824
C -0.6208 0.6507 2.3311
C -1.4058 -0.1160 1.2671
C 1.8074 -0.5388 0.4328
C -2.1717 -1.8003 2.9550

Frequencies (harmonic, cm-1): 21, 47, 52, 60, 76, 88, 102, 122, 133, 158, 187, 190, 209, 217, 240, 255, 272, 290, 296, 305, 325, 354, 366, 402, 412, 417, 432, 458, 478, 486, 505, 528, 563, 578, 606, 630, 636, 645, 652, 677, 745, 755, 780, 818, 831, 835, 838, 863, 884, 899, 914, 938, 944, 958, 965, 984, 992, 1002, 1007, 1027, 1030, 1047, 1056, 1072, 1079, 1087, 1102, 1109, 1123, 1128, 1135, 1145, 1154, 1160, 1174, 1176, 1186, 1204, 1207, 1222, 1231, 1234, 1242, 1256, 1268, 1270, 1285, 1294, 1299, 1308, 1322, 1324, 1331, 1337, 1347, 1357, 1361, 1365, 1378, 1382, 1384, 1386, 1392, 1395, 1399, 1407, 1412, 1419, 1422, 1435, 1442, 1486, 1495, 1497, 1502, 1508, 1509, 1519, 1523, 1531, 1535, 1539, 1540, 2169, 2963, 2999, 3000, 3003, 3025, 3025, 3029, 3032, 3040, 3047, 3050, 3055, 3065, 3074, 3075, 3077, 3079, 3087, 3091, 3092, 3102, 3107, 3112, 3125, 3132, 3135, 3146, 3462, 3501
Zero-point energy: 1231 kJ/mol
Entropy at 298.15 K (vibrations below 60 cm^-1 counted as 60): 636.4 J/(mol K)
Rotational constants (GHz): 0.311, 0.234, 0.174

C#C[C@H]1COCC[C@H](C(F)(F)F)[C@H]1Br, C9H10BrF3O:

24
C#C[C@H]1COCC[C@H](C(F)(F)F)[C@H]1Br C9H10BrF3O
C -1.1219 1.4088 0.8055
Br -0.5650 -1.5143 2.2141
H 0.4084 2.5353 -0.9084
H 1.8570 2.4667 0.0978
H -1.0944 0.3599 -1.0713
C 0.9658 1.9177 -0.1965
H 0.8239 0.3890 -1.7635
F 1.7928 -2.8625 0.4064
C -3.8239 -0.6844 0.1285
C -2.6739 -0.3324 0.0584
F 3.2594 -1.5481 -0.4588
C 1.9466 -1.7960 -0.3800
C 1.1862 -0.5894 0.1293
C 1.3754 0.5779 -0.8435
C -1.2900 0.1272 -0.0212
F 1.5396 -2.1553 -1.6093
H -0.5432 -1.8620 -0.2123
O 0.2273 1.7598 0.9978
C -0.2928 -0.9717 0.3593
H -4.8338 -1.0057 0.1933
H -1.5370 1.2562 1.7985
H -1.6702 2.2181 0.3122
H 1.6365 -0.3248 1.0842
H 2.4274 0.6302 -1.1207

Frequencies (harmonic, cm-1): 37, 60, 92, 106, 128, 138, 159, 231, 243, 268, 296, 321, 360, 408, 413, 491, 503, 553, 572, 585, 614, 654, 670, 692, 736, 831, 866, 888, 939, 955, 1017, 1040, 1058, 1093, 1133, 1145, 1163, 1169, 1204, 1226, 1269, 1272, 1295, 1306, 1318, 1344, 1347, 1357, 1377, 1402, 1419, 1428, 1500, 1508, 1527, 2179, 3012, 3016, 3044, 3069, 3099, 3106, 3114, 3124, 3130, 3462
Zero-point energy: 473 kJ/mol
Entropy at 298.15 K (vibrations below 60 cm^-1 counted as 60): 487.5 J/(mol K)
Rotational constants (GHz): 0.657, 0.440, 0.354

C#C[C@H]1COCC[C@@H](C(F)(F)F)[C@H]1Br, C9H10BrF3O:

24
C#C[C@H]1COCC[C@@H](C(F)(F)F)[C@H]1Br C9H10BrF3O
H 0.6345 1.4137 -1.8499
H -2.7636 -0.4880 0.2537
F -2.1167 -2.0047 2.1335
F -0.0115 -2.0420 2.5801
C -1.8191 -0.5820 -0.2797
C 1.1548 0.9250 0.1875
H 1.3988 -1.0260 1.0065
C 0.3809 1.7541 -0.8423
O -1.0137 1.7181 -0.6388
H -1.0768 0.2897 -2.1156
H 0.6911 2.7924 -0.7424
C 3.7650 1.1914 -0.2838
F -0.7619 -3.0732 0.8464
H 0.9395 1.3520 1.1726
H -2.6255 0.9352 -1.5711
H 4.8040 1.2983 -0.4749
H -0.8635 0.1077 1.5017
C -0.7154 -0.6927 0.7725
C 0.7331 -0.5464 0.2950
H -1.8641 -1.5013 -0.8647
C -1.6460 0.5973 -1.2372
C 2.5887 1.0594 -0.0595
C -0.8993 -1.9651 1.5772
Br 1.0864 -1.5129 -1.3669

Frequencies (harmonic, cm-1): 49, 73, 80, 105, 133, 147, 168, 200, 228, 263, 280, 331, 382, 411, 448, 492, 516, 541, 548, 577, 647, 657, 668, 673, 727, 802, 873, 888, 927, 969, 1017, 1049, 1063, 1089, 1126, 1160, 1167, 1171, 1209, 1223, 1270, 1276, 1305, 1310, 1321, 1344, 1359, 1367, 1385, 1410, 1426, 1435, 1496, 1500, 1523, 2178, 3021, 3036, 3048, 3058, 3064, 3100, 3113, 3120, 3127, 3461
Zero-point energy: 473 kJ/mol
Entropy at 298.15 K (vibrations below 60 cm^-1 counted as 60): 486.7 J/(mol K)
Rotational constants (GHz): 0.686, 0.420, 0.377